Computed conformers (gas phase, atoms numbered as in the SMILES, hydrogens last, ±0.1 kcal/mol):

N[C@@]1(OC(F)F)CC[C@@H](OC(F)(F)F)C1

{"conformer": "1", "shape": "H16-N1-C2-O3 66°; N1-C2-O3-C4 -83°; C2-O3-C4-F5 42°; C8-C9-O10-C11 -157°; C9-O10-C11-F12 -176°", "delta_e_kcal_per_mol": 0.00}
{"conformer": "2", "shape": "H16-N1-C2-O3 -67°; N1-C2-O3-C4 79°; C2-O3-C4-F5 -41°; C8-C9-O10-C11 -90°; C9-O10-C11-F12 57°", "delta_e_kcal_per_mol": 0.10}
{"conformer": "3", "shape": "H16-N1-C2-O3 -168°; N1-C2-O3-C4 61°; C2-O3-C4-F5 -150°; C8-C9-O10-C11 -156°; C9-O10-C11-F12 63°", "delta_e_kcal_per_mol": 0.51}
{"conformer": "4", "shape": "H16-N1-C2-O3 158°; N1-C2-O3-C4 -58°; C2-O3-C4-F5 -85°; C8-C9-O10-C11 -94°; C9-O10-C11-F12 175°", "delta_e_kcal_per_mol": 0.53}
{"conformer": "5", "shape": "H16-N1-C2-O3 59°; N1-C2-O3-C4 80°; C2-O3-C4-F5 74°; C8-C9-O10-C11 -155°; C9-O10-C11-F12 -177°", "delta_e_kcal_per_mol": 0.54}

N[C@@]1(OC(F)F)CC[C@H](OC(F)(F)F)C1

{"conformer": "1", "shape": "H16-N1-C2-O3 -65°; N1-C2-O3-C4 80°; C2-O3-C4-F5 73°; C8-C9-O10-C11 158°; C9-O10-C11-F12 176°", "delta_e_kcal_per_mol": 0.00}
{"conformer": "2", "shape": "H16-N1-C2-O3 62°; N1-C2-O3-C4 -81°; C2-O3-C4-F5 65°; C8-C9-O10-C11 91°; C9-O10-C11-F12 -175°", "delta_e_kcal_per_mol": 0.67}
{"conformer": "3", "shape": "H16-N1-C2-O3 56°; N1-C2-O3-C4 80°; C2-O3-C4-F5 -67°; C8-C9-O10-C11 93°; C9-O10-C11-F12 65°", "delta_e_kcal_per_mol": 0.68}
{"conformer": "4", "shape": "H16-N1-C2-O3 57°; N1-C2-O3-C4 80°; C2-O3-C4-F5 176°; C8-C9-O10-C11 159°; C9-O10-C11-F12 59°", "delta_e_kcal_per_mol": 0.78}
{"conformer": "5", "shape": "H16-N1-C2-O3 56°; N1-C2-O3-C4 78°; C2-O3-C4-F5 77°; C8-C9-O10-C11 150°; C9-O10-C11-F12 -65°", "delta_e_kcal_per_mol": 0.89}

CC#C[C@@H](O)S

{"conformer": "1", "shape": "C3-C4-O5-H11 59°; C3-C4-S6-H12 176°", "delta_e_kcal_per_mol": 0.00}
{"conformer": "2", "shape": "C3-C4-O5-H11 58°; C3-C4-S6-H12 -34°", "delta_e_kcal_per_mol": 1.11}
{"conformer": "3", "shape": "C3-C4-O5-H11 170°; C3-C4-S6-H12 -53°", "delta_e_kcal_per_mol": 1.20}
{"conformer": "4", "shape": "C3-C4-O5-H11 -32°; C3-C4-S6-H12 -51°", "delta_e_kcal_per_mol": 2.41}